**Isomers, calculated (gas phase, 298.15 K)**

C5H5F3O2 (±0.8 kJ/mol):

isomer,enthalpy above the lowest of these (kJ/mol)
O=CC/C=C\OC(F)(F)F,0
O=CC/C=C/OC(F)(F)F,5

C18H25F3N2O (±1.4 kJ/mol):

isomer,enthalpy above the lowest of these (kJ/mol)
FC(F)(F)O[C@@H]1CCC[C@H]1NC[C@@H]1CCCCc2cccnc2C1,0
FC(F)(F)O[C@@H]1CCC[C@H]1NC[C@H]1CCCCc2cccnc2C1,1
FC(F)(F)O[C@@H]1CCC[C@@H]1NC[C@H]1CCCCc2cccnc2C1,7
FC(F)(F)O[C@@H]1CCC[C@@H]1NC[C@@H]1CCCCc2cccnc2C1,11

C19H24O2 (±4 kJ/mol):

isomer,enthalpy above the lowest of these (kJ/mol)
CC(=O)c1ccccc1C(=O)[C@@H]1CC[C@@H]2CCCCC[C@H]21,0
O=C(O[C@@H]1CC[C@@H]2C[C@H]3CC[C@H]3C[C@@H]2C1)c1ccccc1,3
c1ccc2c(OC[C@@H]3CC[C@H]4CCCC[C@@H]4C3)coc2c1,31

C7H11N (±0.8 kJ/mol):

isomer,enthalpy above the lowest of these (kJ/mol)
C=C[C@@H]1N[C@H]1C1CC1,0
C=C[C@@H]1N[C@@H]1C1CC1,1

C12H14N2O3 (±1.1 kJ/mol):

isomer,enthalpy above the lowest of these (kJ/mol)
COc1ccc([C@@H]2C(=O)N[C@@H]2NC(C)=O)cc1,0
COc1ccc([C@@H]2C(=O)N[C@H]2NC(C)=O)cc1,7

C5H4BrNO2 (±0.8 kJ/mol):

isomer,enthalpy above the lowest of these (kJ/mol)
N#C[C@@H]1C[C@@H](Br)OC1=O,0
N#C[C@@H]1C[C@H](Br)OC1=O,7

C6H12O3S (±0.8 kJ/mol):

isomer,enthalpy above the lowest of these (kJ/mol)
CC(C)/C=C\OS(C)(=O)=O,0
CC(C)/C=C/OS(C)(=O)=O,3

C9H12N2O4S (±1.1 kJ/mol):

isomer,enthalpy above the lowest of these (kJ/mol)
O=C(O)[C@@H]1CC[C@@H](SCc2ncon2)OC1,0
O=C(O)[C@@H]1CC[C@H](SCc2ncon2)OC1,1